## Calculated geometry and vibrations (gas phase, Å, at the energy minimum)

### Nc1ccc([C@H](CO)COc2ccccc2)cc1, C15H17NO2

Harmonic vibrations (cm^-1): 19, 31, 38, 47, 97, 113, 126, 189, 209, 235, 246, 270, 282, 303, 392, 397, 408, 416, 420, 461, 514, 518, 554, 596, 622, 640, 642, 685, 704, 738, 750, 766, 831, 833, 840, 843, 854, 900, 912, 954, 978, 987, 990, 997, 1007, 1014, 1036, 1044, 1069, 1088, 1103, 1107, 1145, 1154, 1171, 1194, 1202, 1209, 1230, 1268, 1275, 1304, 1310, 1330, 1340, 1357, 1359, 1373, 1406, 1409, 1427, 1473, 1492, 1506, 1516, 1536, 1559, 1631, 1637, 1653, 1657, 1675, 3022, 3036, 3054, 3076, 3112, 3162, 3170, 3180, 3184, 3191, 3199, 3203, 3212, 3223, 3566, 3668, 3829
Zero-point energy: 184.0 kcal/mol
Entropy at 298.15 K (vibrations below 60 cm^-1 counted as 60): 541.0 J/(mol K)
Rotational constants (GHz): 0.986, 0.171, 0.160

35
C15H17NO2
O 2.59 -0.38 -0.57
C 1.69 -0.50 -1.66
C -0.28 2.90 1.34
C 0.11 5.28 1.52
C 0.32 2.90 0.09
H 1.27 4.07 -1.43
H -2.36 -5.96 0.28
H 0.62 -4.32 1.45
H 0.42 0.30 0.74
H -2.09 -1.81 -1.81
H 1.45 -2.18 0.55
C 0.70 5.27 0.26
H 1.85 0.32 -2.37
H 1.93 -1.44 -2.16
H -0.66 1.99 1.77
H -1.13 0.67 -0.03
H 0.02 6.21 2.08
H -0.37 -0.28 -2.13
C 0.22 -0.51 -1.24
C 0.49 -2.56 0.23
C -0.38 4.10 2.05
H -0.98 -6.11 1.20
H -2.92 -3.95 -0.92
C -1.49 -2.36 -1.09
C -1.21 -4.29 0.32
O 0.48 1.79 -0.69
N -1.70 -5.48 0.87
H -0.85 4.09 3.02
C -1.96 -3.57 -0.60
C -0.06 0.57 -0.20
H 2.60 0.54 -0.31
C -0.26 -1.83 -0.69
H 1.09 6.19 -0.16
C 0.03 -3.77 0.73
C 0.81 4.09 -0.45

### c1csc(N2CCN=N2)c1, C6H7N3S

Harmonic vibrations (cm^-1): 52, 93, 150, 188, 283, 364, 417, 502, 532, 570, 652, 688, 729, 754, 798, 853, 873, 902, 905, 940, 966, 1013, 1059, 1091, 1101, 1108, 1187, 1250, 1276, 1317, 1345, 1360, 1401, 1487, 1516, 1525, 1552, 1593, 3018, 3068, 3130, 3152, 3218, 3231, 3258
Zero-point energy: 80.7 kcal/mol
Entropy at 298.15 K (vibrations below 60 cm^-1 counted as 60): 383.8 J/(mol K)
Rotational constants (GHz): 3.238, 0.794, 0.647

17
C6H7N3S
C 1.37 1.17 -2.24
N 0.40 -0.21 -0.73
N -0.07 -0.52 -1.99
H 0.33 1.87 -0.43
S -1.49 -1.93 0.19
N 0.43 0.21 -2.86
C 1.03 1.10 -0.75
C -1.23 -0.82 2.49
H 0.31 0.68 1.93
H 1.91 1.12 -0.11
C -1.91 -1.81 1.86
C -0.37 -0.63 0.35
H -2.65 -2.48 2.27
C -0.33 -0.13 1.62
H 2.38 0.82 -2.45
H -1.35 -0.58 3.54
H 1.24 2.15 -2.68

### C=C[C@H](CC(C)=O)OC/C=C/NC(C)=O, C11H17NO3

Harmonic vibrations (cm^-1): 12, 32, 38, 42, 49, 66, 76, 86, 98, 152, 159, 179, 194, 234, 278, 302, 348, 362, 377, 410, 438, 496, 499, 532, 609, 617, 627, 662, 707, 792, 827, 871, 931, 948, 952, 972, 989, 991, 1008, 1020, 1030, 1047, 1058, 1102, 1107, 1160, 1171, 1205, 1212, 1248, 1259, 1266, 1298, 1305, 1311, 1317, 1359, 1377, 1397, 1406, 1432, 1465, 1469, 1477, 1477, 1482, 1496, 1520, 1539, 1692, 1739, 1764, 1773, 2976, 3009, 3019, 3040, 3056, 3059, 3110, 3117, 3133, 3142, 3154, 3155, 3159, 3163, 3236, 3252, 3648
Zero-point energy: 167.8 kcal/mol
Entropy at 298.15 K (vibrations below 60 cm^-1 counted as 60): 579.8 J/(mol K)
Rotational constants (GHz): 0.836, 0.281, 0.232

32
C11H17NO3
C -2.05 1.00 -1.76
H -0.33 1.88 1.81
H -2.51 0.05 -1.47
C 2.25 -3.00 1.08
H -3.18 1.14 0.84
C -2.99 3.23 0.84
C -0.50 -0.63 -3.03
H 0.77 2.32 0.51
H -1.07 2.65 -0.83
H -3.80 3.40 1.53
H 2.91 -1.43 2.23
O -0.58 0.84 0.05
C 1.30 -0.77 1.09
H -2.47 4.10 0.46
O -0.30 1.74 -3.18
H 4.08 -3.33 2.21
C -2.65 2.01 0.45
H 3.72 -4.52 0.94
C -1.55 1.72 -0.52
C 1.26 0.50 1.49
N 2.23 -1.71 1.54
H -0.20 -1.12 -2.10
C -0.89 0.78 -2.72
H 0.60 -1.17 0.37
H -1.36 -1.18 -3.41
H -2.80 1.62 -2.26
O 1.47 -3.41 0.24
C 3.29 -3.89 1.71
H 0.32 -0.65 -3.74
C 0.26 1.48 0.98
H 1.98 0.87 2.22
H 2.81 -4.53 2.44